Calculated reaction enthalpies from bond strengths (isolated molecules, 298.15 K, bond dissociation enthalpies in kcal/mol, ±0.5 kcal/mol)

CC(=O)C(O)C(C)=O + methane (C) → CCC(=O)C(O)C(C)=O + hydrogen ([H][H])
Broken: C-H in CC(=O)C(O)C(C)=O 95.8, C-H in methane (C) 104.7
Formed: C-C in CCC(=O)C(O)C(C)=O 84.1, H-H in hydrogen ([H][H]) 104.1
ΔH = 200.5 - 188.2 = 12.3 kcal/mol

FC(F)(F)C1CCCC1C(F)(F)F + hydrogen sulfide (S) → FC(F)(F)C1CCCC1S + fluoroform (FC(F)F)
Broken: C-C in FC(F)(F)C1CCCC1C(F)(F)F 94.9, S-H in hydrogen sulfide (S) 90.9
Formed: C-S in FC(F)(F)C1CCCC1S 72.0, C-H in fluoroform (FC(F)F) 106.6
ΔH = 185.8 - 178.6 = 7.2 kcal/mol

COc1cc(C2CC2)no1 + water (O) → hydroxycyclopropane (OC1CC1) + COc1ccno1
Broken: C-C in COc1cc(C2CC2)no1 117.9, O-H in water (O) 118.6
Formed: C-O in hydroxycyclopropane (OC1CC1) 102.7, C-H in COc1ccno1 115.9
ΔH = 236.5 - 218.6 = 17.9 kcal/mol

CC(C)(C)c1csc([N+](=O)[O-])n1 + hydrogen fluoride (F) → CC(C)(C)c1csc(F)n1 + O=[NH+][O-]
Broken: C-N in CC(C)(C)c1csc([N+](=O)[O-])n1 65.7, F-H in hydrogen fluoride (F) 136.3
Formed: C-F in CC(C)(C)c1csc(F)n1 122.9, N-H in O=[NH+][O-] 70.4
ΔH = 202.0 - 193.3 = 8.7 kcal/mol